Calculated isomers (gas phase, 298.15 K, machine-learned potential, ±0.2 kcal/mol)

**C9H8N4O**

| isomer | enthalpy above the lowest of these (kcal/mol) |
| --- | --- |
| O/C(=C/c1ccccc1)c1nnn[nH]1 | 0.9 |
| O/C(=C\c1ccccc1)c1nnn[nH]1 | 0.0 |

**C6H5F3N4O2S**

| isomer | enthalpy above the lowest of these (kcal/mol) |
| --- | --- |
| O=C/C=C(/SCOC(F)(F)F)n1ncnn1 | 1.8 |
| O=C/C=C(\SCOC(F)(F)F)n1ncnn1 | 0.0 |

**C9H17BrOSi**

| isomer | enthalpy above the lowest of these (kcal/mol) |
| --- | --- |
| C=C[C@H](Br)OC/C=C\[Si](C)(C)C | 1.4 |
| C=C[C@H](Br)OC/C=C/[Si](C)(C)C | 0.0 |

**C13H16O4**

| isomer | enthalpy above the lowest of these (kcal/mol) |
| --- | --- |
| COc1ccc(C(=O)/C=C/[C@H](O)CCO)cc1 | 1.1 |
| COc1ccc(C(=O)/C=C\[C@H](O)CCO)cc1 | 0.0 |